## Reaction enthalpies from bond strengths (computed, gas phase, 298.15 K, bond dissociation enthalpies in kJ/mol, machine-learned potential, ±2 kJ/mol)

CS(=O)(=O)C1CN([N+](=O)[O-])CCO1 + hydrogen chloride, Cl -> CS(=O)(=O)C1CN(Cl)CCO1 + O=[NH+][O-]: ΔH 86.9 kJ/mol
  broken: N-N in CS(=O)(=O)C1CN([N+](=O)[O-])CCO1 192.4, Cl-H in hydrogen chloride, Cl 431.1
  formed: N-Cl in CS(=O)(=O)C1CN(Cl)CCO1 242.1, N-H in O=[NH+][O-] 294.5